# Calculated enthalpies of homolysis (isolated molecules, 298.15 K, some bonds left out, ±2 kJ/mol)

## CSCOC(=O)CC(F)(F)F

bond: radicals formed | enthalpy of homolysis (kJ/mol)
C-S: [CH3] + O=C(CC(F)(F)F)OC[S] | 308.3
C-S: C[S] + [CH2]OC(=O)CC(F)(F)F | 302.4
C-O: [CH2]SC + [O]C(=O)CC(F)(F)F | 346.1
C-O: CSC[O] + O=[C]CC(F)(F)F | 405.9
C-C: CSCO[C]=O + [CH2]C(F)(F)F | 385.0
C-C: [CH2]C(=O)OCSC + F[C](F)F | 389.8
C-F: CSCOC(=O)C[C](F)F + [F] | 530.3
C-H: [CH2]SCOC(=O)CC(F)(F)F + [H] | 398.1
C-H: CS[CH]OC(=O)CC(F)(F)F + [H] | 396.3
C-H: CSCOC(=O)[CH]C(F)(F)F + [H] | 421.0

## N#CC1CCCCC1c1ccccc1

C-C: [C]#N + [CH]1CCCCC1c1ccccc1 | 502.2
C-C: N#CC1[CH]CCCC1 + [c]1ccccc1 | 430.0
C-H: N#C[C]1CCCCC1c1ccccc1 + [H] | 381.0
C-H: N#CC1[CH]CCCC1c1ccccc1 + [H] | 418.5
C-H: N#CC1C[CH]CCC1c1ccccc1 + [H] | 415.3
C-H: N#CC1CC[CH]CC1c1ccccc1 + [H] | 415.7
C-H: N#CC1CCC[CH]C1c1ccccc1 + [H] | 413.7
C-H: N#CC1CCCC[C]1c1ccccc1 + [H] | 374.7
C-H: N#CC1CCCCC1c1[c]cccc1 + [H] | 472.2
C-H: N#CC1CCCCC1c1c[c]ccc1 + [H] | 471.2
C-H: N#CC1CCCCC1c1cc[c]cc1 + [H] | 472.8

## C[Si](C)(C)c1cc(C(F)F)n[nH]1

C-Si: [CH3] + C[Si](C)c1cc(C(F)F)n[nH]1 | 385.0
C-Si: C[Si](C)C + FC(F)c1c[c][nH]n1 | 474.6
C-C: C[Si](C)(C)c1c[c]n[nH]1 + F[CH]F | 466.2
C-F: C[Si](C)(C)c1cc([CH]F)n[nH]1 + [F] | 464.4
C-H: [CH2][Si](C)(C)c1cc(C(F)F)n[nH]1 + [H] | 422.2
C-H: C[Si](C)(C)c1[c]c(C(F)F)n[nH]1 + [H] | 505.8
C-H: C[Si](C)(C)c1cc([C](F)F)n[nH]1 + [H] | 409.2
N-H: C[Si](C)(C)C1=CC(C(F)F)=N[N]1 + [H] | 463.7

## COC(=O)OCCO

C-O: [CH3] + [O]C(=O)OCCO | 369.2
C-O: C[O] + O=[C]OCCO | 429.8
C-O: CO[C]=O + [O]CCO | 428.1
C-O: COC([O])=O + [CH2]CO | 379.9
C-C: [CH2]OC(=O)OC + [CH2]O | 367.1
C-O: [CH2]COC(=O)OC + [OH] | 400.8
C-H: [CH2]OC(=O)OCCO + [H] | 419.2
C-H: COC(=O)O[CH]CO + [H] | 415.9
C-H: COC(=O)OC[CH]O + [H] | 382.1
O-H: COC(=O)OCC[O] + [H] | 447.7

## CC(=O)C=C(O)CO

C-C: [CH3] + O=[C]C=C(O)CO | 372.8
C-C: C[C]=O + [CH]=C(O)CO | 453.5
C-O: CC(=O)C=[C]CO + [OH] | 492.7
C-O: [CH2]C(O)=CC(C)=O + [OH] | 341.3
C-H: [CH2]C(=O)C=C(O)CO + [H] | 401.7
C-H: CC(=O)[C]=C(O)CO + [H] | 486.9
O-H: CC(=O)C=C([O])CO + [H] | 386.2
C-H: CC(=O)C=C(O)[CH]O + [H] | 327.3
O-H: CC(=O)C=C(O)C[O] + [H] | 440.9

## Nc1cscc1C(=O)O

C-N: [NH2] + O=C(O)c1[c]csc1 | 455.4
C-C: Nc1[c]csc1 + O=[C]O | 473.2
C-O: Nc1cscc1[C]=O + [OH] | 459.3
N-H: [NH]c1cscc1C(=O)O + [H] | 375.1
C-H: Nc1[c]scc1C(=O)O + [H] | 498.6
C-H: Nc1cs[c]c1C(=O)O + [H] | 497.2
O-H: Nc1cscc1C([O])=O + [H] | 466.0